**Vibrations (calculated, gas phase, harmonic)**

C=C[C@H](CCCO)C(=O)O, C7H12O3

Frequencies (harmonic, cm-1): 48, 79, 91, 124, 138, 192, 230, 260, 328, 350, 410, 491, 505, 528, 589, 628, 684, 769, 796, 846, 912, 919, 947, 977, 1000, 1023, 1072, 1114, 1130, 1158, 1184, 1221, 1252, 1297, 1314, 1322, 1356, 1369, 1389, 1393, 1404, 1448, 1466, 1490, 1490, 1525, 1693, 1789, 3007, 3030, 3035, 3064, 3077, 3086, 3120, 3146, 3167, 3240, 3757, 3766
Zero-point energy: 492 kJ/mol
Entropy at 298.15 K (vibrations below 60 cm^-1 counted as 60): 429.7 J/(mol K)
Rotational constants (GHz): 1.651, 0.977, 0.813

C=C[C@H](CCO)C(=O)O, C6H10O3

Frequencies (harmonic, cm-1): 50, 53, 81, 168, 186, 212, 261, 308, 404, 476, 487, 503, 593, 616, 680, 773, 811, 900, 912, 944, 992, 1021, 1046, 1077, 1114, 1154, 1191, 1230, 1262, 1302, 1321, 1342, 1373, 1394, 1410, 1428, 1465, 1480, 1510, 1693, 1795, 3017, 3042, 3072, 3096, 3100, 3146, 3174, 3241, 3768, 3821
Zero-point energy: 416 kJ/mol
Entropy at 298.15 K (vibrations below 60 cm^-1 counted as 60): 410.5 J/(mol K)
Rotational constants (GHz): 2.172, 1.244, 0.943

C=C[C@H](CCc1ccccc1)C(=O)O, C12H14O2

Frequencies (harmonic, cm-1): 20, 28, 42, 54, 103, 153, 167, 202, 233, 304, 350, 394, 412, 423, 475, 493, 575, 598, 628, 629, 702, 711, 747, 762, 778, 826, 861, 920, 943, 948, 952, 975, 989, 1005, 1019, 1024, 1040, 1051, 1089, 1098, 1130, 1161, 1174, 1200, 1226, 1230, 1237, 1289, 1319, 1327, 1340, 1356, 1378, 1386, 1406, 1468, 1485, 1492, 1496, 1534, 1633, 1654, 1695, 1811, 3037, 3045, 3075, 3087, 3098, 3142, 3167, 3167, 3174, 3186, 3195, 3207, 3236, 3767
Zero-point energy: 614 kJ/mol
Entropy at 298.15 K (vibrations below 60 cm^-1 counted as 60): 484.5 J/(mol K)
Rotational constants (GHz): 1.156, 0.413, 0.370

C=C[C@H](COC)C(=O)O, C6H10O3

Frequencies (harmonic, cm-1): 38, 63, 77, 108, 139, 218, 228, 267, 347, 374, 428, 512, 604, 652, 680, 774, 852, 948, 958, 995, 1024, 1068, 1112, 1151, 1173, 1181, 1197, 1237, 1267, 1281, 1319, 1321, 1419, 1425, 1462, 1480, 1501, 1510, 1524, 1693, 1814, 2994, 3001, 3039, 3058, 3104, 3146, 3148, 3163, 3242, 3764
Zero-point energy: 413 kJ/mol
Entropy at 298.15 K (vibrations below 60 cm^-1 counted as 60): 420.9 J/(mol K)
Rotational constants (GHz): 1.959, 1.183, 0.876